Bonds broken and formed, computed (isolated molecules, 298.15 K, bond dissociation enthalpies in kJ/mol, ±2 kJ/mol)

CCC(Cl)C(C)=O + O → CO + CCC(Cl)C=O: ΔH 91.1 kJ/mol
  broken: C-C in CCC(Cl)C(C)=O 354.8, O-H in O 496.4
  formed: C-O in CO 384.1, C-H in CCC(Cl)C=O 376.0

CCOC(=O)C[N+](=O)[O-] + Cl → O=[N+]([O-])CCl + CCOC=O: ΔH 63.5 kJ/mol
  broken: C-C in CCOC(=O)C[N+](=O)[O-] 369.2, Cl-H in Cl 431.1
  formed: C-Cl in O=[N+]([O-])CCl 322.9, C-H in CCOC=O 413.9

CC(=O)CC(=O)O + OO → CC(=O)CC(=O)OO + O: ΔH -16.6 kJ/mol
  broken: O-H in CC(=O)CC(=O)O 463.0, O-O in OO 209.5
  formed: O-O in CC(=O)CC(=O)OO 192.7, H-O in O 496.4

N#CCCO[SiH3] + OO → N#CCO + OCO[SiH3]: ΔH -213.5 kJ/mol
  broken: C-C in N#CCCO[SiH3] 337.2, O-O in OO 209.5
  formed: C-O in N#CCO 348.4, C-O in OCO[SiH3] 411.8